# Electron affinities of radicals (calculated, isolated molecules, 298.15 K, machine-learned potential, ±0.5 kcal/mol)

radical: anion | electron affinity (kcal/mol)
- CON1CC(SC)[CH]C1=O: CON1CC(SC)[CH-]C1=O | 48.7